## Calculated deprotonation enthalpies (isolated molecules, 298.15 K, ±0.5 kcal/mol)

### C=CCCC(N)C=C

ion formed: atom | deprotonation enthalpy (kcal/mol)
C=CCCC([NH-])C=C: N | 387.7

### C=CCCC(S)C=C

C=CCCC([S-])C=C: S | 347.9